Electron affinities of radicals, computed (isolated molecules, 298.15 K, ±0.03 eV)

radical: anion; electron affinity (eV)
CC(=O)[CH]C=CC(O)Oc1ccccc1: CC(=O)[CH-]C=CC(O)Oc1ccccc1; 2.141
[CH2]S(=O)(=O)c1cccc(Cc2ccccc2)c1: [CH2-]S(=O)(=O)c1cccc(Cc2ccccc2)c1; 2.403
[CH2]C(=O)CC=CC(O)Oc1ccccc1: [CH2-]C(=O)CC=CC(O)Oc1ccccc1; 2.827
CC(=O)CC=CC([O])Oc1ccccc1: CC(=O)CC=CC([O-])Oc1ccccc1; 3.299